Geometry, calculated (gas phase, Å, at the energy minimum)

39
C14H15N5O4S
H 2.443 -4.065 2.801
C 0.730 1.785 -0.588
H -3.597 0.953 0.120
N -1.661 2.427 -0.888
N 1.039 5.846 0.222
C -3.079 0.486 -0.706
C -0.493 -1.582 1.458
H -1.195 -0.759 1.328
H -3.153 -2.225 -2.473
O 1.912 -0.513 -1.095
H 1.099 1.594 -1.596
O -0.300 6.300 -0.075
C -1.796 -0.580 -2.771
N -3.480 -0.717 -1.094
C -0.983 5.221 -0.414
C 2.358 -2.983 2.702
H -1.289 -1.016 -3.622
S 0.448 -1.197 2.938
C -0.167 4.135 -0.344
H -2.017 5.334 -0.682
N 1.066 4.608 0.055
H -0.368 -2.113 -0.586
H 2.778 -1.495 1.208
H 3.465 -3.066 0.914
H 1.536 2.211 0.005
H -1.068 -2.480 1.682
N -1.368 0.620 -2.366
C 0.336 -1.804 0.198
C -2.007 1.143 -1.325
C -2.831 -1.250 -2.137
C 1.400 -2.901 0.317
C -0.447 2.729 -0.629
H 0.912 -3.823 0.639
C 2.561 -2.561 1.258
H 1.799 -3.074 -0.681
C 0.961 -0.539 -0.360
H 3.113 -2.516 3.338
O 1.054 -2.705 3.235
O 0.289 0.569 0.014

Structure: O=C(OC/C(=N\c1cnccn1)c1conn1)[C@H]1CCCOSC1

25
C10H9BClNO2S
O 0.123 -3.495 0.232
C 2.449 3.023 -0.292
H -0.231 -4.386 0.198
C -3.439 -0.335 1.028
H -1.307 2.176 -0.732
C 2.949 0.721 0.048
H 4.441 2.266 0.092
H -2.594 -2.311 -0.865
H -3.142 0.529 1.616
H -3.007 -1.243 1.439
C 3.402 2.006 -0.032
C -0.664 1.327 -0.548
C 1.015 -0.838 -0.057
S -2.938 -0.107 -0.696
O -2.024 -3.036 -0.570
C 1.569 0.458 -0.125
H 1.675 -1.676 0.130
C 0.719 1.556 -0.380
H 3.630 -0.097 0.243
Cl 3.035 4.651 -0.394
C -0.335 -1.078 -0.233
H -4.524 -0.420 1.027
C -1.177 0.053 -0.472
B -0.800 -2.585 -0.196
N 1.176 2.841 -0.462

Structure: CSc1cc2nc(Cl)ccc2cc1B(O)O

46
C16H27N3
C 0.978 0.946 2.576
H 2.049 -2.203 -1.945
H -0.158 -3.292 0.039
H -0.564 3.385 -0.403
H 3.360 -0.164 1.196
H 2.537 3.212 2.532
H 2.715 3.358 0.778
H -0.747 -2.431 -1.389
C 2.092 -1.246 -2.463
H -3.004 -2.615 1.784
H -1.181 2.755 -1.915
H -2.848 2.683 -0.028
H 0.441 2.630 1.399
C 3.082 -0.617 0.250
C -0.952 -2.645 -0.335
C -0.882 2.470 -0.904
H 0.936 1.508 3.511
N -2.857 -0.443 -0.762
H 3.128 -1.032 -2.724
N -1.011 -1.421 0.477
C -3.114 -2.323 0.741
H 1.509 -1.320 -3.376
H -2.300 -4.289 0.224
H -0.405 -0.694 0.119
H 3.970 -0.631 -0.385
H -2.839 -3.333 -1.153
H -1.803 1.541 0.821
H 3.407 1.978 1.624
N 1.533 -0.196 -1.645
C 2.553 2.655 1.594
C 1.966 0.142 -0.385
H 0.040 0.406 2.448
H 0.007 0.501 -2.958
H -2.553 -0.298 1.341
H -4.172 -2.256 0.498
C 1.180 1.188 0.069
C -2.399 -1.000 0.519
C 0.245 1.489 -0.971
H -3.065 1.137 -1.975
C -2.722 0.799 -0.994
H 1.768 0.201 2.672
H 2.798 -1.652 0.450
C 0.494 0.617 -2.005
C 1.244 1.888 1.401
C -2.105 1.893 -0.164
C -2.349 -3.281 -0.184

Structure: Cc1c(C(C)C)c(CC/C=N\[C@H]2CCCN2)cn1C

20
C8H8N2S2
C 0.253 0.317 -1.121
C 0.825 -0.706 0.935
H 0.431 0.069 -3.242
C 0.209 0.360 1.619
H -0.878 2.216 1.468
H -1.600 3.534 -3.523
N -0.901 2.285 -1.364
H 1.331 -1.565 -0.972
C 0.856 -0.743 -0.455
C -0.591 1.788 -2.529
H 0.231 0.360 2.700
H 0.551 -3.632 3.171
S -0.982 2.488 -4.080
N 0.101 0.608 -2.463
C 0.176 -2.815 2.559
C -0.380 1.376 -0.453
C -0.406 1.400 0.942
H -0.465 -3.212 1.776
S 1.622 -1.999 1.845
H -0.384 -2.126 3.187

Structure: CSc1ccc2nc(S)[nH]c2c1

29
C10H13N3O2S
H -2.235 1.657 -2.845
C -0.472 -0.233 0.206
H -0.308 -2.638 -1.794
H -0.797 2.591 -3.317
N 2.491 -2.373 -0.135
H -2.699 0.628 2.831
C 0.506 -1.282 -0.200
H -1.200 -0.147 3.388
C -1.171 1.602 -3.068
O 1.104 0.159 2.043
N -1.076 0.440 -0.941
C -0.354 1.049 -1.925
H -1.482 2.064 1.302
C -0.869 1.443 1.955
H -1.025 0.960 -3.935
H -0.440 2.070 2.735
C 1.784 -1.373 0.371
S -1.842 -0.932 1.211
O 0.861 1.130 -1.897
C 0.225 0.795 1.136
C 2.244 -0.406 1.405
H 1.973 -3.719 -1.564
C 0.457 -2.308 -1.114
H -2.079 0.435 -0.989
H 0.772 1.506 0.511
H 2.844 0.389 0.949
H 2.830 -0.891 2.181
N 1.660 -2.924 -1.040
C -1.701 0.310 2.539

Structure: CC(=O)N[C@]12SCC[C@H]1OCc1n[nH]cc12